Proton affinities, computed (isolated molecules, 298.15 K, from a machine-learned potential, ±0.4 kcal/mol)

C#CC(O)Cl:

ion formed	atom	proton affinity (kcal/mol)
C#CC([OH2+])Cl	O	171.8

NC(=O)C(=C=O)CCO:

ion formed	atom	proton affinity (kcal/mol)
NC(=[OH+])C(=C=O)CCO	O	221.1